Calculated electron affinities of radicals (gas phase, 298.15 K, ±2 kJ/mol):

radical	anion	electron affinity (kJ/mol)
[C]#Cc1ccc(C#C)nc1	[C-]#Cc1ccc(C#C)nc1	344.5
[C]#Cc1ccc(C#C)cn1	[C-]#Cc1ccc(C#C)cn1	342.0
[C]#Cc1ccc(C#N)cn1	[C-]#Cc1ccc(C#N)cn1	378.6
[C]#Cc1ccc(C(=O)O)cn1	[C-]#Cc1ccc(C(=O)O)cn1	361.7
C#Cc1ccc(C([O])=O)cn1	C#Cc1ccc(C(=O)[O-])cn1	384.4
[C]#Cc1ccc(C(=O)OC)nc1	[C-]#Cc1ccc(C(=O)OC)nc1	355.0